# Calculated reaction enthalpies from bond strengths (gas phase, 298.15 K, bond dissociation enthalpies in kJ/mol, machine-learned potential, ±3 kJ/mol)

OCCCc1cccc(F)c1 + N → NCc1cccc(F)c1 + CCO: ΔH 44 kJ/mol
  broken: C-C in OCCCc1cccc(F)c1 328, N-H in N 449
  formed: C-N in NCc1cccc(F)c1 307, C-H in CCO 426

OC(c1ccc(C(F)F)[nH]1)C1CCCCSC1 + ClCl → Cl + OC(c1ccc(C(F)F)[nH]1)C1CSCCCC1Cl: ΔH -127 kJ/mol
  broken: H-C in OC(c1ccc(C(F)F)[nH]1)C1CCCCSC1 403, Cl-Cl in ClCl 242
  formed: H-Cl in Cl 431, C-Cl in OC(c1ccc(C(F)F)[nH]1)C1CSCCCC1Cl 341